Relaxed molecules, computed positions (Å). Atoms in no particular order

{"atoms": ["C", "H", "N", "C", "H", "C", "H", "H", "O", "O", "O", "C", "C", "H", "H", "H", "C", "C", "H", "H"],
 "positions": [[0.498, -0.899, 1.514], [-2.146, 2.494, 0.03], [0.709, -2.816, -1.541], [0.563, 2.236, -0.325], [1.168, -3.055, 1.333], [0.817, -2.141, 0.891], [1.588, 2.182, 0.04], [-1.873, 1.102, -1.021], [0.136, -0.688, -0.68], [1.104, -3.948, -1.286], [0.426, -2.388, -2.649], [0.093, -0.052, 0.526], [-0.371, 1.362, 0.511], [0.552, 1.914, -1.366], [0.236, 3.273, -0.286], [-2.486, 0.861, 0.617], [-1.81, 1.458, 0.006], [0.573, -1.935, -0.426], [-0.335, 1.696, 1.55], [0.563, -0.659, 2.56]]}

Bonds of each atom but hydrogen, with their lengths:
C1: C6 1.426, C12 1.363, H20 1.075
N3: O10 1.226, O11 1.221, C18 1.428
C4: H7 1.089, C13 1.528, H14 1.090, H15 1.088
C6: C1 1.426, H5 1.074, C18 1.355
O9: C12 1.364, C18 1.346
O10: N3 1.226
O11: N3 1.221
C12: C1 1.363, O9 1.364, C13 1.488
C13: C4 1.528, C12 1.488, C17 1.528, H19 1.092
C17: H2 1.089, H8 1.089, C13 1.528, H16 1.089
C18: N3 1.428, C6 1.355, O9 1.346

Double bond: N3=O10
Aromatic bonds: C1:C6, C1:C12, C6:C18, O9:C12, O9:C18

SMILES: CC(C)c1ccc([N+](=O)[O-])o1

Atoms in the order of the SMILES: C17, C13, C4, C12, C1, C6, C18, N3, O10, O11, O9

{"atoms": ["O", "H", "H", "C", "S", "O", "S", "N", "H", "C", "H", "H", "H", "H", "C", "H", "O", "O", "C", "H"],
 "positions": [[0.656, -2.581, 0.29], [-2.166, -1.195, -1.269], [1.927, 0.039, 0.533], [-1.622, -2.037, -0.851], [1.04, 2.265, 0.767], [-2.08, -0.76, 1.92], [0.005, -1.519, -0.413], [-0.883, -0.691, 2.003], [1.266, 0.347, 2.147], [1.29, 2.198, -1.007], [1.183, 3.219, -1.363], [-2.125, -2.444, 0.019], [-0.945, 0.552, 0.285], [-1.471, -2.808, -1.604], [-0.25, -0.16, 0.736], [2.294, 1.829, -1.213], [-0.373, 2.67, 0.979], [0.62, -0.939, -1.571], [1.088, 0.468, 1.079], [0.548, 1.548, -1.467]]}

Bonds of each atom but hydrogen, with their lengths:
O1: S7 1.430
C4: H2 1.086, S7 1.763, H12 1.084, H14 1.088
S5: C10 1.793, O17 1.485, C19 1.825
O6: N8 1.202
S7: O1 1.430, C4 1.763, C15 1.798, O18 1.434
N8: O6 1.202, C15 1.513
C10: S5 1.793, H11 1.087, H16 1.089, H20 1.088
C15: S7 1.798, N8 1.513, H13 1.092, C19 1.517
O17: S5 1.485
O18: S7 1.434
C19: H3 1.089, S5 1.825, H9 1.089, C15 1.517

Double bonds: O1=S7, S5=O17, O6=N8, S7=O18

C15 [C@H]: H13, N8, S7 anticlockwise seen from C19

SMILES: C[S@@](=O)C[C@H](N=O)S(C)(=O)=O

Atoms in the order of the SMILES: C10, S5, O17, C19, C15, N8, O6, S7, C4, O1, O18

{"atoms": ["C", "H", "H", "O", "H", "C", "O", "C", "N", "H", "C", "H", "H", "C", "H", "H", "H", "H", "H", "C", "C", "C"],
 "positions": [[-0.822, 0.041, -0.525], [2.566, -0.458, -0.298], [-0.942, 0.38, -1.546], [0.946, 1.548, -0.18], [0.495, 0.031, 1.148], [0.535, 0.21, 0.071], [-3.36, -0.214, -1.756], [-3.181, -0.792, -0.48], [1.102, -3.194, 0.22], [-3.318, 0.739, -1.659], [2.593, 1.453, 1.597], [2.153, 3.068, 0.31], [-3.946, -0.442, 0.221], [1.313, -2.122, -0.154], [2.416, 0.439, 1.919], [1.467, -0.679, -1.661], [3.344, 2.023, 2.121], [-3.338, -1.863, -0.609], [-1.686, -0.913, 1.128], [-1.826, -0.555, 0.112], [1.552, -0.745, -0.578], [1.937, 2.05, 0.6]]}

Bonds of each atom but hydrogen, with their lengths:
C1: H3 1.082, C6 1.492, C20 1.330
O4: C6 1.422, C22 1.357
C6: C1 1.492, O4 1.422, H5 1.093, C21 1.539
O7: C8 1.412, H10 0.959
C8: O7 1.412, H13 1.095, H18 1.090, C20 1.498
N9: C14 1.155
C11: H15 1.079, H17 1.079, C22 1.334
C14: N9 1.155, C21 1.460
C20: C1 1.330, C8 1.498, H19 1.086
C21: H2 1.090, C6 1.539, C14 1.460, H16 1.088
C22: O4 1.357, C11 1.334, H12 1.080

Double bonds: C1=C20, C11=C22
Triple bond: N9#C14

C6 [C@@H]: H5, C1, C21 clockwise seen from O4
C1=C20 E: C6 and C8 on opposite sides

SMILES: C=CO[C@@H](/C=C/CO)CC#N

Atoms in the order of the SMILES: C11, C22, O4, C6, C1, C20, C8, O7, C21, C14, N9

{"atoms": ["H", "C", "H", "H", "O", "H", "H", "S", "C", "H", "C", "H", "O", "C", "H", "S", "H", "H"],
 "positions": [[0.994, -1.136, 3.116], [-0.787, -0.294, 1.4], [0.289, -1.073, -0.913], [-1.272, 0.016, -2.991], [-0.076, -1.082, -1.807], [2.119, -1.679, 1.847], [-0.659, 2.236, -2.036], [0.915, 1.523, -0.363], [1.358, -0.95, 2.103], [-1.579, -0.631, 0.738], [-0.023, 1.362, -1.907], [1.774, 0.056, 2.048], [0.305, -1.118, 1.167], [-0.839, 0.085, -1.993], [-1.669, 0.145, -1.282], [-0.478, 1.51, 1.109], [0.753, 1.368, -2.675], [-1.124, -0.338, 2.44]]}

Bonds of each atom but hydrogen, with their lengths:
C2: H10 1.086, O13 1.388, S16 1.853, H18 1.094
O5: H3 0.966, C14 1.407
S8: C11 1.814, S16 2.027
C9: H1 1.092, H6 1.084, H12 1.090, O13 1.419
C11: H7 1.089, S8 1.814, C14 1.518, H17 1.092
O13: C2 1.388, C9 1.419
C14: H4 1.090, O5 1.407, C11 1.518, H15 1.095
S16: C2 1.853, S8 2.027

SMILES: COCSSCCO

Atoms in the order of the SMILES: C9, O13, C2, S16, S8, C11, C14, O5

{"atoms": ["H", "C", "O", "C", "H", "H", "O", "H", "C", "H", "C", "H", "C", "C", "C", "H", "H", "H", "H", "N", "H"],
 "positions": [[1.471, 2.646, -2.255], [-1.78, -0.383, -0.784], [0.663, 1.047, -1.326], [-0.375, -0.849, -0.365], [1.466, 1.161, -3.23], [1.722, -0.647, -0.807], [-2.44, -0.451, -1.786], [-0.317, -1.929, -0.235], [-0.591, -0.884, 2.221], [0.666, -0.809, -2.226], [0.165, -0.556, 3.269], [-1.205, -1.778, 2.245], [1.611, 1.57, -2.226], [-0.646, -0.087, 0.966], [0.753, -0.356, -1.231], [0.773, 0.34, 3.258], [2.631, 1.346, -1.898], [0.198, -1.17, 4.156], [-0.048, 0.82, 1.042], [-2.001, 0.164, 0.45], [-2.715, 0.803, 0.759]]}

Bonds of each atom but hydrogen, with their lengths:
C2: C4 1.538, O7 1.202, N20 1.368
O3: C13 1.408, C15 1.409
C4: C2 1.538, H8 1.089, C14 1.557, C15 1.505
O7: C2 1.202
C9: C11 1.333, H12 1.085, C14 1.488
C11: C9 1.333, H16 1.083, H18 1.079
C13: H1 1.085, O3 1.408, H5 1.094, H17 1.095
C14: C4 1.557, C9 1.488, H19 1.089, N20 1.471
C15: O3 1.409, C4 1.505, H6 1.097, H10 1.097
N20: C2 1.368, C14 1.471, H21 1.007

Double bonds: C2=O7, C9=C11

SMILES: C=C[C@@H]1NC(=O)[C@H]1COC

Atoms in the order of the SMILES: C11, C9, C14, N20, C2, O7, C4, C15, O3, C13

{"atoms": ["H", "H", "O", "C", "C", "H", "C", "H", "H", "H", "H", "C", "C", "H", "H", "H", "C", "H", "O", "H", "H", "C", "H", "C", "C", "C"],
 "positions": [[-1.638, 0.898, 2.8], [0.473, 2.141, 2.539], [0.087, -0.259, 1.602], [-0.468, 2.687, 2.497], [-1.023, 3.784, 4.862], [2.268, -1.936, -3.885], [2.108, -1.553, -2.877], [2.404, -0.506, -2.855], [-1.248, 4.219, 5.804], [0.394, -3.58, -3.55], [-0.981, 0.312, -1.476], [-1.586, 1.73, 2.102], [0.238, -3.195, -2.543], [-2.539, 2.247, 2.069], [0.838, -3.793, -1.855], [-0.375, 3.462, 1.736], [-0.503, 0.216, 0.663], [2.761, -2.105, -2.2], [-1.381, 1.236, 0.774], [-0.81, -3.329, -2.28], [1.01, -1.684, -0.285], [-0.381, -0.212, -0.743], [0.016, -1.147, -3.147], [0.646, -1.725, -2.465], [0.442, -1.208, -1.078], [-0.75, 3.298, 3.793]]}

Bonds of each atom but hydrogen, with their lengths:
O3: C17 1.206
C4: H2 1.089, C12 1.524, H16 1.090, C26 1.460
C5: H9 1.062, C26 1.206
C7: H6 1.090, H8 1.088, H18 1.091, C24 1.529
C12: H1 1.087, C4 1.524, H14 1.085, O19 1.432
C13: H10 1.089, H15 1.091, H20 1.089, C24 1.528
C17: O3 1.206, O19 1.350, C22 1.475
O19: C12 1.432, C17 1.350
C22: H11 1.083, C17 1.475, C25 1.335
C24: C7 1.529, C13 1.528, H23 1.094, C25 1.494
C25: H21 1.085, C22 1.335, C24 1.494
C26: C4 1.460, C5 1.206

Double bonds: O3=C17, C22=C25
Triple bond: C5#C26

C22=C25 E: C17 and C24 on opposite sides

SMILES: C#CCCOC(=O)/C=C/C(C)C

Atoms in the order of the SMILES: C5, C26, C4, C12, O19, C17, O3, C22, C25, C24, C7, C13

{"atoms": ["H", "C", "C", "H", "Br", "H", "C", "S", "H", "H", "C", "H", "H", "C"],
 "positions": [[-1.143, -1.881, 1.628], [-0.032, -1.465, -0.409], [-0.726, 2.106, 0.495], [2.021, -0.663, -0.275], [-0.717, 3.323, 1.932], [-0.61, -2.043, -1.115], [-0.036, 0.97, 0.512], [0.095, -2.178, 1.215], [0.555, 0.706, 1.379], [1.44, -0.925, -1.985], [-0.048, 0.036, -0.625], [-1.339, 2.43, -0.333], [-0.642, 0.354, -1.472], [1.184, -0.771, -0.948]]}

Bonds of each atom but hydrogen, with their lengths:
C2: H6 1.080, S8 1.778, C11 1.517, C14 1.500
C3: Br5 1.883, C7 1.329, H12 1.080
Br5: C3 1.883
C7: C3 1.329, H9 1.082, C11 1.471
S8: H1 1.338, C2 1.778
C11: C2 1.517, C7 1.471, H13 1.082, C14 1.508
C14: C2 1.500, H4 1.079, H10 1.079, C11 1.508

Double bond: C3=C7

C7=C3 E: C11 and Br5 on opposite sides

SMILES: S[C@@H]1C[C@@H]1/C=C/Br

Atoms in the order of the SMILES: S8, C2, C14, C11, C7, C3, Br5

{"atoms": ["C", "O", "H", "H", "H", "H", "H", "H", "H", "H", "H", "C", "H", "C", "O", "C", "H", "H", "C", "C", "C", "H", "C", "H"],
 "positions": [[-0.115, -2.542, 1.794], [0.064, 0.701, -1.605], [0.799, 1.373, -3.782], [-1.759, -2.033, 0.522], [0.463, -3.007, 0.997], [-2.497, -1.727, 2.884], [2.162, 2.573, -4.162], [0.191, 3.028, -0.533], [-0.635, -3.326, 2.347], [-2.688, -0.229, 1.963], [1.776, 0.734, -0.493], [1.593, 2.016, -3.432], [0.583, -2.057, 2.479], [1.126, 1.423, -1.037], [0.686, 2.345, -0.071], [-0.38, -0.431, 0.5], [-1.236, -0.823, -1.392], [0.273, 0.206, 1.083], [1.87, 2.121, -2.135], [-1.961, -0.94, 2.353], [-0.548, -0.227, -0.806], [2.669, 2.763, -1.785], [-1.103, -1.522, 1.233], [-1.334, -0.415, 3.076]]}

Bonds of each atom but hydrogen, with their lengths:
C1: H5 1.089, H9 1.091, H13 1.092, C23 1.527
O2: C14 1.404, C21 1.369
C12: H3 1.080, H7 1.080, C19 1.330
C14: O2 1.404, H11 1.092, O15 1.406, C19 1.499
O15: H8 0.962, C14 1.406
C16: H18 1.083, C21 1.332, C23 1.500
C19: C12 1.330, C14 1.499, H22 1.083
C20: H6 1.090, H10 1.089, C23 1.526, H24 1.092
C21: O2 1.369, C16 1.332, H17 1.083
C23: C1 1.527, H4 1.094, C16 1.500, C20 1.526

Double bonds: C12=C19, C16=C21

C14 [C@@H]: H11, O15, O2 clockwise seen from C19
C21=C16 E: O2 and C23 on opposite sides

SMILES: C=C[C@@H](O)O/C=C/C(C)C

Atoms in the order of the SMILES: C12, C19, C14, O15, O2, C21, C16, C23, C1, C20